## Bond strengths, computed (isolated molecules, 298.15 K, ±0.02 eV)

### COC(=O)c1cc(C(C)=O)ccn1

bond,radicals formed,bond dissociation enthalpy (eV)
C-O,methyl radical ([CH3]) + CC(=O)c1ccnc(C([O])=O)c1,3.820
C-O,methoxy radical (C[O]) + CC(=O)c1ccnc([C]=O)c1,4.378
C-C,CO[C]=O + CC(=O)c1c[c]ncc1,4.361
C-C,COC(=O)c1c[c]ccn1 + acetyl radical (C[C]=O),4.183
C-C,COC(=O)c1cc([C]=O)ccn1 + methyl radical ([CH3]),3.767
C-H,[CH2]OC(=O)c1cc(C(C)=O)ccn1 + hydrogen atom ([H]),4.302
C-H,COC(=O)c1[c]c(C(C)=O)ccn1 + hydrogen atom ([H]),4.948
C-H,[CH2]C(=O)c1ccnc(C(=O)OC)c1 + hydrogen atom ([H]),4.179
C-H,COC(=O)c1cc(C(C)=O)[c]cn1 + hydrogen atom ([H]),4.933
C-H,COC(=O)c1cc(C(C)=O)c[c]n1 + hydrogen atom ([H]),4.686

### COC(=O)c1cc(C(F)(F)F)ccn1

bond,radicals formed,bond dissociation enthalpy (eV)
C-O,methyl radical ([CH3]) + [O]C(=O)c1cc(C(F)(F)F)ccn1,3.838
C-O,methoxy radical (C[O]) + O=[C]c1cc(C(F)(F)F)ccn1,4.389
C-C,CO[C]=O + FC(F)(F)c1c[c]ncc1,4.347
C-C,COC(=O)c1c[c]ccn1 + F[C](F)F,4.686
C-F,COC(=O)c1cc([C](F)F)ccn1 + fluorine atom ([F]),5.112
C-H,[CH2]OC(=O)c1cc(C(F)(F)F)ccn1 + hydrogen atom ([H]),4.307
C-H,COC(=O)c1[c]c(C(F)(F)F)ccn1 + hydrogen atom ([H]),5.045
C-H,COC(=O)c1cc(C(F)(F)F)[c]cn1 + hydrogen atom ([H]),4.993
C-H,COC(=O)c1cc(C(F)(F)F)c[c]n1 + hydrogen atom ([H]),4.692

### COC(=O)c1cc(C(N)=O)ccn1

bond,radicals formed,bond dissociation enthalpy (eV)
C-O,methyl radical ([CH3]) + NC(=O)c1ccnc(C([O])=O)c1,3.826
C-O,methoxy radical (C[O]) + NC(=O)c1ccnc([C]=O)c1,4.383
C-C,CO[C]=O + NC(=O)c1c[c]ncc1,4.369
C-C,COC(=O)c1c[c]ccn1 + N[C]=O,4.316
C-N,COC(=O)c1cc([C]=O)ccn1 + amino radical ([NH2]),4.350
C-H,[CH2]OC(=O)c1cc(C(N)=O)ccn1 + hydrogen atom ([H]),4.303
C-H,COC(=O)c1[c]c(C(N)=O)ccn1 + hydrogen atom ([H]),4.894
N-H,COC(=O)c1cc(C([NH])=O)ccn1 + hydrogen atom ([H]),4.859
C-H,COC(=O)c1cc(C(N)=O)[c]cn1 + hydrogen atom ([H]),4.902
C-H,COC(=O)c1cc(C(N)=O)c[c]n1 + hydrogen atom ([H]),4.690

### COC(=O)c1cc(C2CC2)ccn1

bond,radicals formed,bond dissociation enthalpy (eV)
C-O,methyl radical ([CH3]) + [O]C(=O)c1cc(C2CC2)ccn1,3.781
C-O,methoxy radical (C[O]) + O=[C]c1cc(C2CC2)ccn1,4.352
C-C,CO[C]=O + [c]1cc(C2CC2)ccn1,4.361
C-C,COC(=O)c1c[c]ccn1 + [CH]1CC1,4.934
C-H,[CH2]OC(=O)c1cc(C2CC2)ccn1 + hydrogen atom ([H]),4.293
C-H,COC(=O)c1[c]c(C2CC2)ccn1 + hydrogen atom ([H]),4.953
C-H,COC(=O)c1cc([C]2CC2)ccn1 + hydrogen atom ([H]),4.297
C-H,COC(=O)c1cc(C2[CH]C2)ccn1 + hydrogen atom ([H]),4.708
C-H,COC(=O)c1cc(C2CC2)[c]cn1 + hydrogen atom ([H]),4.907
C-H,COC(=O)c1cc(C2CC2)c[c]n1 + hydrogen atom ([H]),4.656

### COC(=O)c1cc(CN)ccn1

bond,radicals formed,bond dissociation enthalpy (eV)
C-O,methyl radical ([CH3]) + NCc1ccnc(C([O])=O)c1,3.780
C-O,methoxy radical (C[O]) + NCc1ccnc([C]=O)c1,4.350
C-C,CO[C]=O + NCc1c[c]ncc1,4.354
C-C,COC(=O)c1c[c]ccn1 + [CH2]N,4.156
C-N,[CH2]c1ccnc(C(=O)OC)c1 + amino radical ([NH2]),3.229
C-H,[CH2]OC(=O)c1cc(CN)ccn1 + hydrogen atom ([H]),4.292
C-H,COC(=O)c1[c]c(CN)ccn1 + hydrogen atom ([H]),4.969
C-H,COC(=O)c1cc([CH]N)ccn1 + hydrogen atom ([H]),3.429
N-H,COC(=O)c1cc(C[NH])ccn1 + hydrogen atom ([H]),4.335
C-H,COC(=O)c1cc(CN)[c]cn1 + hydrogen atom ([H]),4.937
C-H,COC(=O)c1cc(CN)c[c]n1 + hydrogen atom ([H]),4.657

### COC(=O)c1cc(CO)ccn1

bond,radicals formed,bond dissociation enthalpy (eV)
C-O,methyl radical ([CH3]) + [O]C(=O)c1cc(CO)ccn1,3.787
C-O,methoxy radical (C[O]) + O=[C]c1cc(CO)ccn1,4.357
C-C,CO[C]=O + OCc1c[c]ncc1,4.351
C-C,COC(=O)c1c[c]ccn1 + [CH2]O,4.301
C-O,[CH2]c1ccnc(C(=O)OC)c1 + hydroxyl radical ([OH]),3.558
C-H,[CH2]OC(=O)c1cc(CO)ccn1 + hydrogen atom ([H]),4.296
C-H,COC(=O)c1[c]c(CO)ccn1 + hydrogen atom ([H]),4.975
C-H,COC(=O)c1cc([CH]O)ccn1 + hydrogen atom ([H]),3.576
O-H,COC(=O)c1cc(C[O])ccn1 + hydrogen atom ([H]),4.555
C-H,COC(=O)c1cc(CO)[c]cn1 + hydrogen atom ([H]),4.965
C-H,COC(=O)c1cc(CO)c[c]n1 + hydrogen atom ([H]),4.662